Effects of one substituent, computed (isolated molecules)

**Length of the C-O bond**

substituent: molecule; length of the C-O bond (Å)
acetyl: CC(=O)NC(=O)O; 1.318
carboxy: O=C(O)NC(=O)O; 1.336
dimethylamino: CN(C)NC(=O)O; 1.337
carbamoyl: NC(=O)NC(=O)O; 1.345
cyanomethyl: N#CCNC(=O)O; 1.348
2-thienyl: O=C(O)Nc1cccs1; 1.352
4-pyridyl: O=C(O)Nc1ccncc1; 1.353
methoxymethyl: COCNC(=O)O; 1.354
trimethylsilyl: C[Si](C)(C)NC(=O)O; 1.355
4-chlorophenyl: O=C(O)Nc1ccc(Cl)cc1; 1.355
4-methylphenyl: Cc1ccc(NC(=O)O)cc1; 1.358
4-methoxyphenyl: COc1ccc(NC(=O)O)cc1; 1.358

**Length of the C=O bond**

substituent: molecule; length of the C=O bond (Å)
nitro: CC(=O)c1cccc([N+](=O)[O-])c1; 1.213
cyano: CC(=O)c1cccc(C#N)c1; 1.213
trifluoromethyl: CC(=O)c1cccc(C(F)(F)F)c1; 1.214
chloro: CC(=O)c1cccc(Cl)c1; 1.214
bromo: CC(=O)c1cccc(Br)c1; 1.214
carboxy: CC(=O)c1cccc(C(=O)O)c1; 1.214
ethynyl: C#Cc1cccc(C(C)=O)c1; 1.214
hydroxymethyl: CC(=O)c1cccc(CO)c1; 1.215
vinyl: C=Cc1cccc(C(C)=O)c1; 1.215
benzyl: CC(=O)c1cccc(Cc2ccccc2)c1; 1.215
methyl: CC(=O)c1cccc(C)c1; 1.215
dimethylamino: CC(=O)c1cccc(N(C)C)c1; 1.215

**Length of the O-Si bond**

substituent: molecule; length of the O-Si bond (Å)
bromo: C[Si](C)(C)CO[SiH2]Br; 1.620
phenoxy: C[Si](C)(C)CO[SiH2]Oc1ccccc1; 1.627
propynyl: CC#C[SiH2]OC[Si](C)(C)C; 1.633
H: C[Si](C)(C)CO[SiH3]; 1.637
4-methoxyphenyl: COc1ccc([SiH2]OC[Si](C)(C)C)cc1; 1.639
isopropenyl: C=C(C)[SiH2]OC[Si](C)(C)C; 1.641